Geometry and vibrations (computed, gas phase, Å, at the energy minimum)

CO[C@@H]1C[C@@H]2[C@H]1CO[C@H]2NS(=O)(=O)c1ccncn1, C11H15N3O4S

34
CO[C@@H]1C[C@@H]2[C@H]1CO[C@H]2NS(=O)(=O)c1ccncn1 C11H15N3O4S
H -2.9932 -1.3982 -1.3978
C -2.4167 -0.5165 -1.1277
C 3.7524 0.1488 -2.6261
H -0.8828 1.3298 1.0298
O -1.0344 -0.8309 -1.3799
N 2.5833 0.7557 -2.4204
H -0.9022 -0.4332 2.7357
H -2.9927 -3.4710 2.6520
C -2.2453 -1.3780 1.2828
H 3.8096 -0.5088 -3.4821
H -2.1740 -2.3342 0.7499
C -2.9863 -2.5096 3.1743
O -3.2306 -1.4476 2.2779
C -0.8715 -0.8118 1.7158
H 0.7172 -0.3830 -0.4895
H -0.1471 1.0910 -2.4242
S 0.9843 2.4067 -1.0978
C 3.5999 1.7534 -0.4995
N -0.1647 1.3116 -1.4337
H -0.0121 -1.4707 1.5960
H -3.7796 -2.4967 3.9153
C 4.7661 1.0722 -0.8256
H 3.5151 2.3936 0.3644
O 0.9015 3.4235 -2.0887
C -0.2664 0.0717 -0.6288
H -2.0231 -2.3915 3.6787
N 4.8538 0.2670 -1.8853
H -2.7264 0.3292 -1.7447
H 5.6558 1.1691 -0.2177
C -2.4580 -0.1794 0.3446
O 0.9340 2.7071 0.2957
C 2.5338 1.5531 -1.3581
C -1.0169 0.3166 0.6712
H -3.2827 0.4612 0.6430

Frequencies (harmonic, cm-1): 19, 27, 32, 52, 70, 122, 132, 144, 173, 186, 215, 241, 277, 301, 310, 326, 356, 371, 390, 409, 481, 517, 539, 582, 592, 652, 678, 713, 734, 766, 776, 786, 828, 863, 884, 915, 928, 949, 963, 984, 1004, 1005, 1017, 1023, 1041, 1070, 1072, 1088, 1106, 1141, 1160, 1167, 1177, 1178, 1184, 1192, 1214, 1219, 1232, 1241, 1262, 1269, 1286, 1299, 1318, 1319, 1344, 1365, 1397, 1400, 1409, 1417, 1441, 1470, 1483, 1488, 1501, 1516, 1516, 1600, 1610, 2993, 3000, 3046, 3050, 3057, 3062, 3124, 3126, 3134, 3145, 3165, 3186, 3203, 3232, 3529
Zero-point energy: 169.5 kcal/mol
Entropy at 298.15 K (vibrations below 60 cm^-1 counted as 60): 557.1 J/(mol K)
Rotational constants (GHz): 0.689, 0.185, 0.174

CC(=O)[C@@H]1C[C@H](Cc2ccccc2)OC1=O, C13H14O3

30
CC(=O)[C@@H]1C[C@H](Cc2ccccc2)OC1=O C13H14O3
C -2.9015 -3.1563 -0.1457
C -2.9156 -1.8710 -0.6752
O 3.1175 2.4857 0.9978
O 2.1067 0.5426 1.4418
C 1.8549 1.3401 -0.7568
C 0.7938 2.4069 -1.0340
C -2.0192 -3.4674 0.8839
H -2.0577 0.1002 -0.5937
H -3.6024 -1.6211 -1.4717
C 2.4470 1.5623 0.6351
H -2.0075 -4.4625 1.3058
C -0.1959 -0.1702 1.3650
H 1.5554 -1.3758 1.0400
C 1.3101 3.7888 -1.3041
H -0.5426 0.8294 1.1034
H -3.5760 -3.9093 -0.5281
C 1.3318 -0.0854 -0.7082
H 2.6656 1.4878 -1.4698
O -0.3838 2.1283 -1.0370
H -0.4798 -2.7391 2.1873
H -0.1204 -0.2286 2.4514
H 2.0522 -0.7635 -1.1600
H 1.8251 3.7888 -2.2663
H 0.3788 -0.1925 -1.2194
C -1.1561 -2.4959 1.3769
H 0.4866 4.4944 -1.3316
C 1.2001 -0.3780 0.7909
C -2.0491 -0.9007 -0.1812
H 2.0426 4.0655 -0.5467
C -1.1606 -1.2035 0.8502

Frequencies (harmonic, cm-1): 38, 44, 59, 68, 101, 116, 146, 181, 213, 274, 304, 350, 364, 397, 414, 471, 508, 539, 581, 590, 628, 656, 706, 715, 750, 761, 790, 842, 863, 867, 889, 936, 951, 969, 994, 1009, 1018, 1029, 1042, 1051, 1062, 1081, 1106, 1124, 1170, 1178, 1195, 1201, 1208, 1223, 1234, 1271, 1317, 1332, 1339, 1353, 1365, 1388, 1402, 1408, 1476, 1485, 1489, 1490, 1496, 1534, 1632, 1654, 1773, 1828, 3044, 3057, 3081, 3090, 3096, 3116, 3118, 3145, 3165, 3170, 3177, 3187, 3196, 3207
Zero-point energy: 154.2 kcal/mol
Entropy at 298.15 K (vibrations below 60 cm^-1 counted as 60): 503.0 J/(mol K)
Rotational constants (GHz): 1.166, 0.310, 0.263

CS(=O)(=O)c1cccc(CCl)c1, C8H9ClO2S

21
CS(=O)(=O)c1cccc(CCl)c1 C8H9ClO2S
H -1.4670 0.8588 2.7364
C -0.2699 -0.3252 -0.7377
H 2.6983 1.0069 -1.6621
C 2.2150 0.3590 0.3249
S -1.2374 -1.2198 1.6499
H -1.2329 -0.6189 -1.1346
H -2.5738 0.6956 1.3327
C 0.4158 0.4634 -3.0103
H -2.9180 -0.1788 2.8539
O -0.5904 -1.7933 2.7925
O -2.1129 -2.0044 0.8305
H -0.2726 -0.2769 -3.4054
C -2.1387 0.1987 2.1952
Cl -0.3651 2.0614 -3.2608
H 1.4399 -0.3948 2.1962
H 1.3242 0.4708 -3.6039
H 3.1848 0.6147 0.7267
C 0.7032 0.2320 -1.5627
C 1.2463 -0.1965 1.1519
C 1.9410 0.5749 -1.0211
C 0.0100 -0.5277 0.6079

Frequencies (harmonic, cm-1): 22, 32, 92, 121, 154, 217, 257, 263, 302, 314, 341, 433, 436, 482, 540, 540, 604, 693, 706, 738, 781, 821, 887, 927, 937, 949, 976, 979, 1006, 1016, 1108, 1119, 1172, 1184, 1188, 1251, 1300, 1324, 1340, 1352, 1380, 1459, 1462, 1466, 1498, 1515, 1630, 1650, 3060, 3100, 3164, 3166, 3176, 3181, 3191, 3201, 3215
Zero-point energy: 99.2 kcal/mol
Entropy at 298.15 K (vibrations below 60 cm^-1 counted as 60): 451.1 J/(mol K)
Rotational constants (GHz): 1.332, 0.400, 0.345

CSC1C=CC=CC=C1, C8H10S

19
CSC1C=CC=CC=C1 C8H10S
H 1.8811 1.8421 1.1790
C -0.6889 -1.4205 0.9137
C -0.0588 1.6180 0.5080
C 1.5391 -0.2665 1.0204
C 0.2037 -0.1556 -2.1741
H 0.2966 -0.2301 -3.2550
C 1.1268 1.1153 0.9017
C 0.7526 -1.3649 1.0255
H 2.5992 -0.4229 1.1754
H -2.6025 -0.7124 0.5341
S -1.2338 0.8745 -1.8613
H -2.1273 1.5240 0.1566
H 1.2428 -2.3173 1.1840
H 1.1014 0.3011 -1.7632
C -1.5486 -0.4624 0.5179
H -1.1326 -2.3670 1.1985
H 0.0643 -1.1489 -1.7530
H -0.1619 2.6963 0.5180
C -1.2531 0.8971 -0.0263

Frequencies (harmonic, cm-1): 101, 111, 187, 192, 214, 280, 342, 408, 427, 494, 597, 606, 735, 761, 784, 816, 847, 898, 900, 936, 966, 983, 992, 994, 996, 1004, 1136, 1243, 1254, 1272, 1275, 1352, 1387, 1418, 1456, 1472, 1486, 1487, 1617, 1670, 1686, 3043, 3056, 3136, 3145, 3148, 3151, 3161, 3170, 3174, 3183
Zero-point energy: 98.9 kcal/mol
Entropy at 298.15 K (vibrations below 60 cm^-1 counted as 60): 382.8 J/(mol K)
Rotational constants (GHz): 2.109, 1.199, 1.117

C#Cc1ccc([C@@H](O)N[C@@H]2CCCCCO2)cc1[C@H](C)C=O, C18H23NO3

45
C#Cc1ccc([C@@H](O)N[C@@H]2CCCCCO2)cc1[C@H](C)C=O C18H23NO3
H 3.4429 -1.3693 -3.2763
H 1.5840 0.0453 -3.4023
H 3.1148 -1.1575 -1.5694
H -1.0397 -0.2104 2.1729
C -3.9136 -0.6888 0.4312
H 4.2966 2.5613 -0.0959
C -5.2282 -1.2456 0.5371
C -3.0121 -0.7482 1.5027
H 1.6288 1.1303 1.0018
O -1.7671 -2.3961 4.2956
H 2.9051 1.1844 -3.4916
H -2.7643 0.2329 4.1004
C 2.4181 0.4596 -2.8370
C -2.3069 -2.3722 3.2170
H -4.4618 0.3006 3.6061
O 0.7202 0.8782 1.2057
H -7.3206 -2.1124 0.6838
C -2.2664 0.4818 -0.8962
H 5.0182 0.1930 -0.1665
C -3.3850 -1.3894 2.8186
H -0.1107 2.1166 -0.2164
O 2.7510 1.3377 -0.5584
H 5.5479 -0.9216 -2.2407
C -3.6551 -0.3636 3.9110
C 3.4286 -0.6309 -2.4740
H 1.4833 2.1887 -1.9294
H 0.8614 -0.5006 -1.0026
H -4.2824 -1.9936 2.6504
H -3.9303 -0.8577 4.8403
H -1.9685 0.9446 -1.8266
C 5.0492 0.7999 -1.0738
C -1.7449 -0.1802 1.3530
H 6.0401 1.2579 -1.1174
C -3.5288 -0.0668 -0.7647
C 0.0073 1.0467 -0.0015
C 4.0123 1.8957 -0.9106
H 5.1080 0.4745 -3.1986
C 1.8101 1.1846 -1.6363
H -4.2331 -0.0264 -1.5833
N 0.6612 0.4806 -1.1591
H -2.0302 -3.1007 2.4326
C -6.3410 -1.7089 0.6160
C 4.8464 -0.0878 -2.2971
H 3.9180 2.5038 -1.8160
C -1.3627 0.4297 0.1657

Frequencies (harmonic, cm-1): 10, 20, 26, 49, 58, 64, 82, 112, 125, 137, 156, 164, 208, 221, 233, 254, 260, 286, 308, 310, 334, 350, 361, 396, 411, 440, 491, 505, 524, 542, 544, 563, 576, 585, 618, 622, 654, 661, 674, 738, 745, 752, 776, 794, 840, 850, 857, 869, 882, 908, 930, 940, 953, 970, 983, 996, 1032, 1060, 1065, 1075, 1084, 1093, 1115, 1124, 1131, 1154, 1168, 1175, 1182, 1210, 1219, 1242, 1252, 1265, 1284, 1296, 1300, 1310, 1314, 1340, 1342, 1351, 1362, 1372, 1390, 1396, 1405, 1406, 1407, 1417, 1422, 1438, 1471, 1478, 1489, 1494, 1497, 1500, 1500, 1515, 1520, 1533, 1609, 1658, 1777, 2159, 2922, 2988, 3005, 3018, 3018, 3032, 3032, 3036, 3049, 3050, 3072, 3081, 3085, 3089, 3100, 3130, 3136, 3189, 3194, 3205, 3459, 3516, 3750
Zero-point energy: 239.1 kcal/mol
Entropy at 298.15 K (vibrations below 60 cm^-1 counted as 60): 641.0 J/(mol K)
Rotational constants (GHz): 0.564, 0.120, 0.108

C#Cc1ccc([C@@H](O)N[C@H]2CCCCCO2)cc1[C@H](C)C=O, C18H23NO3

45
C#Cc1ccc([C@@H](O)N[C@H]2CCCCCO2)cc1[C@H](C)C=O C18H23NO3
H 1.6623 -3.7675 -2.0118
H 1.8366 0.7826 -2.8703
C -0.3747 1.6268 2.6169
C 0.9526 -0.5803 -1.6541
H 0.7669 -3.9275 0.4761
H -0.3391 -2.6668 -0.0084
H -0.2597 -3.2047 -3.5758
C 0.6389 -3.1022 -0.2267
H -2.3435 1.5887 5.7502
C -0.2187 1.8042 0.2213
H 0.1509 -4.5961 -1.6861
C 1.9690 1.5660 -1.0116
H -2.9817 -0.0487 1.7246
H -2.8550 2.3822 2.2272
H 0.1455 -0.5447 -0.9174
H -0.6887 1.9357 -0.7469
C 1.7667 1.4029 1.5089
O 2.0715 -1.2553 -1.0450
C -1.7825 1.6028 4.8488
H -0.1512 -0.7248 -3.4729
H -2.3163 4.0431 0.4319
O -3.5484 2.9235 -0.6926
H -4.2741 0.8272 0.8825
C 1.1577 1.5839 0.2724
H -2.8530 0.2946 -0.0086
H -1.1190 -2.5302 -2.2114
H 1.4759 1.2755 3.6326
C -0.9991 1.8264 1.3729
C -1.1384 1.6176 3.8272
C 0.5355 -1.3467 -2.8969
O 3.3140 1.1885 -0.7943
H 1.4761 -1.4716 0.9242
C -2.8140 3.0727 0.2529
N 1.2992 0.7641 -2.0134
C -3.1976 0.6839 0.9486
H 3.2940 0.2237 -0.7346
C -0.1181 -2.6964 -2.6208
C -2.4961 1.9983 1.2665
H 2.8344 1.2491 1.5539
C 0.6368 -3.6198 -1.6650
H 1.4393 -1.4868 -3.4962
C 1.0062 1.4215 2.6704
C 1.7436 -2.0902 0.0608
H 2.6730 -2.6099 0.2890
H 2.0222 2.5846 -1.3989

Frequencies (harmonic, cm-1): 14, 23, 34, 36, 61, 80, 100, 120, 126, 138, 155, 190, 209, 222, 237, 255, 265, 287, 303, 315, 339, 342, 349, 383, 412, 459, 484, 496, 515, 522, 568, 575, 591, 608, 617, 622, 662, 667, 682, 733, 742, 757, 790, 795, 826, 838, 856, 877, 897, 917, 922, 940, 942, 957, 995, 1023, 1035, 1048, 1058, 1073, 1082, 1086, 1118, 1126, 1137, 1152, 1161, 1171, 1188, 1214, 1222, 1236, 1243, 1281, 1288, 1293, 1306, 1318, 1323, 1331, 1341, 1344, 1368, 1379, 1395, 1399, 1405, 1409, 1415, 1419, 1421, 1436, 1461, 1480, 1490, 1496, 1496, 1497, 1504, 1515, 1523, 1531, 1608, 1655, 1777, 2160, 2929, 3008, 3020, 3027, 3030, 3033, 3036, 3043, 3045, 3060, 3070, 3076, 3083, 3091, 3098, 3124, 3134, 3163, 3195, 3217, 3460, 3540, 3714
Zero-point energy: 239.4 kcal/mol
Entropy at 298.15 K (vibrations below 60 cm^-1 counted as 60): 632.8 J/(mol K)
Rotational constants (GHz): 0.374, 0.190, 0.178